Enthalpies of homolysis of CC(=CC(F)F)C(F)F, computed (gas phase, 298.15 K, from a machine-learned potential, ±2 kJ/mol):

| bond | radicals formed | enthalpy of homolysis (kJ/mol) |
| --- | --- | --- |
| C-C | [CH3] (methyl radical) + FC(F)[C]=CC(F)F | 436.0 |
| C-C | [CH]=C(C)C(F)F + F[CH]F | 435.2 |
| C-F | CC(=C[CH]F)C(F)F + [F] (fluorine atom) | 435.5 |
| C-C | C[C]=CC(F)F + F[CH]F | 421.2 |
| C-F | CC([CH]F)=CC(F)F + [F] (fluorine atom) | 444.3 |
| C-H | [CH2]C(=CC(F)F)C(F)F + [H] (hydrogen atom) | 378.2 |
| C-H | CC(=[C]C(F)F)C(F)F + [H] (hydrogen atom) | 471.3 |
| C-H | CC(=C[C](F)F)C(F)F + [H] (hydrogen atom) | 378.4 |
| C-H | CC(=CC(F)F)[C](F)F + [H] (hydrogen atom) | 387.7 |